## Calculated conformers (isolated molecules, atoms numbered as in the SMILES, hydrogens last, machine-learned potential, ±0.004 eV)

### CN[C@H]1c2[nH]c(Br)nc2[C@@H](C)C[C@@]1(F)C(N)=O

conformer: shape | energy above the lowest (eV)
- 1: C1-N2-C3-C4 -58°; C12-C13-C15-N16 -131°; C13-C15-N16-H30 12° | 0.000
- 2: C1-N2-C3-C4 173°; C12-C13-C15-N16 -85°; C13-C15-N16-H30 -177°; hydrogen bond N2-H···O17 2.26 Å | 0.015
- 3: C1-N2-C3-C4 153°; C12-C13-C15-N16 -125°; C13-C15-N16-H30 7° | 0.031
- 4: C1-N2-C3-C4 57°; C12-C13-C15-N16 -147°; C13-C15-N16-H30 16° | 0.122

### CC(=O)N[C@H](C(=O)N[C@]1(Br)CCCCN1)C(F)F

- 1: C1-C2-N4-C5 -176°; C2-N4-C5-C6 -84°; N4-C5-C6-O7 -125°; C5-C6-N8-C9 168°; C6-N8-C9-Br10 -77°; N8 on C9 equatorial; Br10 on C9 axial; hydrogen bond N8-H···O3 1.93 Å; hydrogen bond N15-H···O7 2.01 Å | 0.000
- 2: C1-C2-N4-C5 169°; C2-N4-C5-C6 -133°; N4-C5-C6-O7 -13°; C5-C6-N8-C9 175°; C6-N8-C9-Br10 -170°; N8 on C9 equatorial; Br10 on C9 axial; hydrogen bond N15-H···O7 2.14 Å | 0.465
- 3: C1-C2-N4-C5 173°; C2-N4-C5-C6 -159°; N4-C5-C6-O7 0°; C5-C6-N8-C9 173°; C6-N8-C9-Br10 -73°; hydrogen bond N15-H···O7 2.10 Å | 0.479
- 4: C1-C2-N4-C5 172°; C2-N4-C5-C6 -158°; N4-C5-C6-O7 0°; C5-C6-N8-C9 170°; C6-N8-C9-Br10 -59°; N8 on C9 equatorial; Br10 on C9 axial | 0.483
- 5: C1-C2-N4-C5 176°; C2-N4-C5-C6 -159°; N4-C5-C6-O7 -1°; C5-C6-N8-C9 170°; C6-N8-C9-Br10 -60°; N8 on C9 equatorial; Br10 on C9 axial | 0.484

### NC(=O)[C@H]1CCCCCOC1

- 1: H12-N1-C2-O3 -178°; N1-C2-C4-C5 -84°; hydrogen bond N1-H···O10 2.09 Å | 0.000
- 2: H12-N1-C2-O3 -165°; N1-C2-C4-C5 -113°; hydrogen bond N1-H···O10 2.01 Å | 0.030
- 3: H12-N1-C2-O3 -1°; N1-C2-C4-C5 111° | 0.040
- 4: H12-N1-C2-O3 4°; N1-C2-C4-C5 106° | 0.079

### CNCOC(=O)[C@]12NCCC[C@@H](Cl)C[C@H]1CCCN2

- 1: C1-N2-C3-O4 -59°; N2-C3-O4-C5 -70°; C3-O4-C5-O6 1°; O4-C5-C7-N8 101°; C5 on C7 axial; N8 on C7 equatorial; C14 on C15 axial | 0.000
- 2: C1-N2-C3-O4 60°; N2-C3-O4-C5 73°; C3-O4-C5-O6 -2°; O4-C5-C7-N8 -74°; C5 on C7 axial; N8 on C7 equatorial; C14 on C15 axial | 0.032
- 3: C1-N2-C3-O4 -62°; N2-C3-O4-C5 171°; C3-O4-C5-O6 1°; O4-C5-C7-N8 -76°; C5 on C7 axial; N8 on C7 equatorial; C14 on C15 axial | 0.049
- 4: C1-N2-C3-O4 -58°; N2-C3-O4-C5 -69°; C3-O4-C5-O6 0°; O4-C5-C7-N8 169°; C5 on C7 axial; N8 on C7 equatorial; C14 on C15 axial | 0.137
- 5: C1-N2-C3-O4 83°; N2-C3-O4-C5 180°; C3-O4-C5-O6 0°; O4-C5-C7-N8 -73°; C5 on C7 axial; N8 on C7 equatorial; C14 on C15 axial | 0.182

### N#Cc1[nH]nnc1C(=O)Nc1cc(OCO)nc(N)c1Cl

- 1: N6-C7-C8-O9 -180°; C7-C8-N10-C11 180°; C8-N10-C11-C12 1°; C12-C13-O14-C15 -175°; C13-O14-C15-O16 -71°; hydrogen bond O16-H···N17 2.18 Å | 0.000
- 2: N6-C7-C8-O9 180°; C7-C8-N10-C11 -179°; C8-N10-C11-C12 -1°; C12-C13-O14-C15 170°; C13-O14-C15-O16 -76° | 0.129
- 3: N6-C7-C8-O9 -180°; C7-C8-N10-C11 -179°; C8-N10-C11-C12 0°; C12-C13-O14-C15 -179°; C13-O14-C15-O16 -178° | 0.156
- 4: N6-C7-C8-O9 -175°; C7-C8-N10-C11 -175°; C8-N10-C11-C12 121°; C12-C13-O14-C15 -172°; C13-O14-C15-O16 -71°; hydrogen bond O16-H···N17 2.18 Å | 0.215

### COC(=O)C(Cl)Cl

- 1: C1-O2-C3-O4 0°; O2-C3-C5-Cl6 -62° | 0.000
- 2: C1-O2-C3-O4 -2°; O2-C3-C5-Cl6 149° | 0.022